Computed geometry (gas phase, Å, at the energy minimum)

20
C9H8N2O
C -2.1637 -1.6921 -0.8093
C 2.7785 0.3618 0.9665
C 1.6488 2.4800 0.7688
C -0.7068 -0.2631 -0.2274
H -0.3878 2.3942 0.0880
H 3.6803 2.2563 1.4250
N -2.6847 -2.9625 -1.0135
H -3.7171 -0.1036 -1.1601
H 1.6095 -1.3696 0.4383
C 0.5004 1.8308 0.3341
N -0.8592 -1.5449 -0.3831
O -1.8030 0.4606 -0.5166
C 1.6351 -0.2937 0.5333
C 2.7884 1.7488 1.0861
H 1.6534 3.5566 0.8611
C 0.4902 0.4403 0.2166
C -2.7459 -0.4703 -0.8935
H -3.4213 -2.9953 -1.6981
H -1.9579 -3.6260 -1.2293
H 3.6627 -0.2083 1.2131
SMILES: Nc1coc(-c2ccccc2)n1

12
C4H4N2O2
H 0.3829 -2.1433 -1.1683
O 1.3357 -0.4709 -0.3598
C 1.7628 1.6766 0.7035
H 1.2412 2.5269 1.1652
C 0.2252 -1.2047 -0.6741
N -2.2198 -0.7729 -0.4025
C 0.8494 0.6305 0.2245
N -0.4492 0.6714 0.3144
H -2.7738 -0.2742 0.2747
C -0.8689 -0.5046 -0.2612
O 2.9642 1.6172 0.6029
H -2.4496 -1.7521 -0.4192
SMILES: Nc1coc(C=O)n1

23
C10H10N2O
H -1.7110 -3.4829 2.9178
C 0.3642 -1.7391 2.4672
N -1.9612 -2.5086 2.9504
H -0.9730 1.9513 0.8940
C 1.8332 1.3050 -2.5061
C -0.0461 1.3878 0.8054
N -1.3601 -0.4692 1.8368
C 1.5300 1.5271 -1.1657
C -0.9866 -1.6607 2.4385
H -1.6031 0.2573 -1.0938
H 2.7984 1.5979 -2.8947
H 1.0802 -2.4430 2.8420
C -0.2392 0.1069 1.5343
C -0.6428 0.5564 -1.4944
H -2.8505 -2.3498 2.5043
C -0.3428 0.3345 -2.8320
O 0.8550 -0.5906 1.8795
H 0.7491 1.9577 1.2846
H -1.0755 -0.1296 -3.4773
C 0.2916 1.1579 -0.6507
H 2.2623 1.9877 -0.5155
C 0.8972 0.7092 -3.3417
H 1.1306 0.5366 -4.3828
SMILES: Nc1coc(Cc2ccccc2)n1